Computed deprotonation enthalpies (gas phase, 298.15 K, from a machine-learned potential, ±2 kJ/mol):

c1ccc(OC2ONC3CCCOC32)cc1:

| ion formed | atom | deprotonation enthalpy (kJ/mol) |
| --- | --- | --- |
| c1ccc(OC2O[N-]C3CCCOC32)cc1 | N | 1574 |

CC(C)N1CCC(C(N)=O)CC1:

| ion formed | atom | deprotonation enthalpy (kJ/mol) |
| --- | --- | --- |
| CC(C)N1CCC(C([NH-])=O)CC1 | N | 1501 |
| CC(C)N1CC[C-](C(N)=O)CC1 | C | 1563 |

NC(=O)c1coc(Br)n1:

| ion formed | atom | deprotonation enthalpy (kJ/mol) |
| --- | --- | --- |
| [NH-]C(=O)c1coc(Br)n1 | N | 1486 |

C#CCC=CC(=C)OC:

| ion formed | atom | deprotonation enthalpy (kJ/mol) |
| --- | --- | --- |
| [C-]#CCC=CC(=C)OC | C | 1581 |